# Electron affinities of radicals, calculated (gas phase, 298.15 K, ±2 kJ/mol)

radical          anion             electron affinity (kJ/mol)
c1occ2c1CCC[N]2  c1occ2c1CCC[N-]2  98.2
c1occ2c1CC[N]C2  c1occ2c1CC[N-]C2  99.8
c1occ2c1CC[N]2   c1occ2c1CC[N-]2   100.9
c1occ2c1COC[N]2  c1occ2c1COC[N-]2  127.9
c1onc2c1[N]CN2   c1onc2c1[N-]CN2   139.4
c1onc2c1[N]C2    c1onc2c1[N-]C2    164.2
c1onc2c1CCC[N]2  c1onc2c1CCC[N-]2  167.7
c1onc2c1NC[N]2   c1onc2c1NC[N-]2   179.2